Effects of one substituent, calculated (isolated molecules, 298.15 K, machine-learned potential, ±2 kJ/mol)

**Bond dissociation enthalpy**

substituent,molecule,product,bond dissociation enthalpy (kJ/mol)
hydroxymethyl,CC(=O)NC(N)C(=O)NCCO,CC(=O)NC([NH])C(=O)NCCO + [H],424
tert-butyl,CC(=O)NC(N)C(=O)NCC(C)(C)C,CC(=O)NC([NH])C(=O)NCC(C)(C)C + [H],432
methyl,CCNC(=O)C(N)NC(C)=O,CCNC(=O)C([NH])NC(C)=O + [H],432
dimethylamino,CC(=O)NC(N)C(=O)NCN(C)C,CC(=O)NC([NH])C(=O)NCN(C)C + [H],432
amino,CC(=O)NC(N)C(=O)NCN,CC(=O)NC([NH])C(=O)NCN + [H],433
acetyl,CC(=O)CNC(=O)C(N)NC(C)=O,CC(=O)CNC(=O)C([NH])NC(C)=O + [H],433
ethyl,CCCNC(=O)C(N)NC(C)=O,CCCNC(=O)C([NH])NC(C)=O + [H],433
acetoxy,CC(=O)NC(N)C(=O)NCOC(C)=O,CC(=O)NC([NH])C(=O)NCOC(C)=O + [H],433
fluoro,CC(=O)NC(N)C(=O)NCF,CC(=O)NC([NH])C(=O)NCF + [H],434
carboxy,CC(=O)NC(N)C(=O)NCC(=O)O,CC(=O)NC([NH])C(=O)NCC(=O)O + [H],434
vinyl,C=CCNC(=O)C(N)NC(C)=O,C=CCNC(=O)C([NH])NC(C)=O + [H],436
acetamido,CC(=O)NCNC(=O)C(N)NC(C)=O,CC(=O)NCNC(=O)C([NH])NC(C)=O + [H],443

**Exchange of chlorine for hydroxyl with O**

substituent,molecule,product,reaction enthalpy (kJ/mol)
2-oxopropyl,CC(=O)CC(Cl)CCO,CC(=O)CC(O)CCO + Cl,5
carbamoyl,NC(=O)C(Cl)CCO,NC(=O)C(O)CCO + Cl,9
2-hydroxyethyl,OCCC(Cl)CCO,OCCC(O)CCO + Cl,10
4-(trifluoromethyl)phenyl,OCCC(Cl)c1ccc(C(F)(F)F)cc1,OCCC(O)c1ccc(C(F)(F)F)cc1 + Cl,15
methyl,CC(Cl)CCO,CC(O)CCO + Cl,19
dimethylphosphino,CP(C)C(Cl)CCO,CP(C)C(O)CCO + Cl,27

**Oxidation of the sulfur atom with hydrogen peroxide with OO**

substituent,molecule,product,reaction enthalpy (kJ/mol)
carbamoyl,COCSCC(N)=O,COCS(=O)CC(N)=O + O,-210
amino,COCSCN,COCS(=O)CN + O,-207
H,COCSC,COCS(C)=O + O,-206
cyclopropyl,COCSCC1CC1,COCS(=O)CC1CC1 + O,-205
ethyl,CCCSCOC,CCCS(=O)COC + O,-204
tert-butyl,COCSCC(C)(C)C,COCS(=O)CC(C)(C)C + O,-203
bromo,COCSCBr,COCS(=O)CBr + O,-198
methylsulfonyl,COCSCS(C)(=O)=O,COCS(=O)CS(C)(=O)=O + O,-198
chloro,COCSCCl,COCS(=O)CCl + O,-197
formyl,COCSCC=O,COCS(=O)CC=O + O,-196
acetoxy,COCSCOC(C)=O,COCS(=O)COC(C)=O + O,-195
methoxy,COCSCOC,COCS(=O)COC + O,-191